**Bond dissociation enthalpies of CC(N)(C#N)Oc1ccccc1, computed (gas phase, 298.15 K, from a machine-learned potential, ±2 kJ/mol)**

bond,radicals formed,bond dissociation enthalpy (kJ/mol)
C-H,CC(N)(C#N)Oc1cc[c]cc1 + [H],475.6
C-H,CC(N)(C#N)Oc1c[c]ccc1 + [H],471.7
C-H,CC(N)(C#N)Oc1[c]cccc1 + [H],465.8
C-C,C[C](N)Oc1ccccc1 + [C]#N,457.8
N-H,CC([NH])(C#N)Oc1ccccc1 + [H],437.5
C-H,[CH2]C(N)(C#N)Oc1ccccc1 + [H],434.8
C-O,CC(N)([O])C#N + [c]1ccccc1,420.5
C-C,[CH3] + N#C[C](N)Oc1ccccc1,327.9
C-N,C[C](C#N)Oc1ccccc1 + [NH2],327.8
C-O,C[C](N)C#N + [O]c1ccccc1,217.1